Isomers (computed, gas phase, 298.15 K, machine-learned potential, ±0.2 kcal/mol):

**C8H15FN2OS**

isomer: enthalpy above the lowest of these (kcal/mol)
CC(=O)N[C@]1(N(C)C)CCS[C@H]1F: 0.9
CC(=O)N[C@]1(N(C)C)CCS[C@@H]1F: 0.0

**C8H14N4O2**

N#CN1C[C@H](N)[C@H](CO)C[C@H]1/C=N\O: 3.6
N#CN1C[C@H](N)[C@H](CO)C[C@@H]1/C=N\O: 2.9
N#CN1C[C@H](N)[C@@H](CO)C[C@H]1/C=N/O: 2.3
N#CN1C[C@H](N)[C@H](CO)C[C@@H]1/C=N/O: 0.0